Isomers (computed, gas phase, 298.15 K)

C7H12OS (±0.8 kJ/mol):

isomer: relative enthalpy (kJ/mol)
- C=C[C@@H]1CCC[C@@H](S)O1: 0
- C=C[C@@H]1CCC[C@H](S)O1: 0

C12H18N2O4 (±1.2 kJ/mol):

- CC(=O)[C@@H]1C[C@H]2C[C@@H](C(N)=O)C[C@@H]2[C@H]([N+](=O)[O-])C1: 17
- CC(=O)[C@@H]1C[C@@H]2C[C@H](C(N)=O)C[C@H]2[C@H]([N+](=O)[O-])C1: 3
- CC(=O)[C@@H]1C[C@H]2C[C@@H](C(N)=O)C[C@@H]2[C@@H]([N+](=O)[O-])C1: 0
- CC(=O)[C@@H]1C[C@@H]2C[C@@H](C(N)=O)C[C@H]2[C@H]([N+](=O)[O-])C1: 0

C15H20N6OS2 (±1.4 kJ/mol):

- C=C[C@@H]1CCc2cc(Oc3nnns3)ccc2CS[C@H]1NNCN: 6
- C=C[C@@H]1CCc2cc(Oc3nnns3)ccc2CS[C@@H]1NNCN: 0

C7H12N4 (±2 kJ/mol):

- CNNCc1cnnc(C)c1: 226
- C(Cc1nn[nH]n1)CC1CC1: 193
- C=CCC(C)(C)n1ncnn1: 158
- CN(C)c1cnc(CN)cn1: 60
- CN(C)c1ccnc(CN)n1: 21
- CNCNc1cc(C)ncn1: 0

C5H11NO3S (±1.9 kJ/mol):

- CCC[C@@H](N=O)S(C)(=O)=O: 284
- C[S@@](=O)[C@](N)(O)C[C@@H]1CO1: 188
- CS(=O)(=O)[C@@H]1CCOCN1: 95
- CC(=O)CNCS(C)(=O)=O: 75
- CS(=O)(=O)CC(=O)CCN: 66
- CC(=O)NCCS(C)(=O)=O: 0

C9H15ClN2O (±1 kJ/mol):

- O/N=C/[C@@H]1CC[C@@]2(Cl)CCNC[C@H]12: 14
- O/N=C\[C@@H]1CC[C@@]2(Cl)CCNC[C@H]12: 11
- O/N=C/[C@@H]1CC[C@]2(Cl)CCNC[C@H]12: 7
- O/N=C/[C@@H]1CC[C@@]2(Cl)CCNC[C@@H]12: 0